Calculated conformers (gas phase, atoms numbered as in the SMILES, hydrogens last, ±0.1 kcal/mol)

O=C(O)[C@H]1C(=O)NC(=O)[C@H]1[C@H]1CO1:

conformer	shape	relative energy (kcal/mol)
1	O1-C2-O3-H14 178°; O1-C2-C4-C5 -161°; C8-C10-C11-C12 -23°; hydrogen bond O3-H···O6 1.80 Å	0.00
2	O1-C2-O3-H14 3°; O1-C2-C4-C5 157°; C8-C10-C11-C12 -26°	2.31
3	O1-C2-O3-H14 177°; O1-C2-C4-C5 -159°; C8-C10-C11-C12 -144°; hydrogen bond O3-H···O6 1.80 Å	2.73
4	O1-C2-O3-H14 -4°; O1-C2-C4-C5 -19°; C8-C10-C11-C12 -19°	2.96

O=C(O)[C@H]1C(=O)NC(=O)[C@H]1[C@@H]1CO1:

conformer	shape	relative energy (kcal/mol)
1	O1-C2-O3-H14 0°; O1-C2-C4-C5 -63°; C8-C10-C11-C12 -99°	0.00
2	O1-C2-O3-H14 -179°; O1-C2-C4-C5 -170°; C8-C10-C11-C12 169°; hydrogen bond O3-H···O6 1.79 Å	0.80
3	O1-C2-O3-H14 6°; O1-C2-C4-C5 135°; C8-C10-C11-C12 161°	0.89
4	O1-C2-O3-H14 -1°; O1-C2-C4-C5 128°; C8-C10-C11-C12 -89°	1.08
5	O1-C2-O3-H14 176°; O1-C2-C4-C5 -155°; C8-C10-C11-C12 59°; hydrogen bond O3-H···O6 1.81 Å	1.85

C=C[C@H](O/C=C/c1ccc([N+](=O)[O-])cc1)C1CC1:

conformer	shape	relative energy (kcal/mol)
1	C1-C2-C3-O4 -134°; C2-C3-O4-C5 77°; C3-O4-C5-C6 -2°; C5-C6-C7-C8 158°; C9-C10-N11-O12 0°	0.00
2	C1-C2-C3-O4 -121°; C2-C3-O4-C5 69°; C3-O4-C5-C6 -170°; C5-C6-C7-C8 -163°; C9-C10-N11-O12 -179°	0.60
3	C1-C2-C3-O4 -143°; C2-C3-O4-C5 73°; C3-O4-C5-C6 0°; C5-C6-C7-C8 -161°; C9-C10-N11-O12 -1°	0.71
4	C1-C2-C3-O4 -1°; C2-C3-O4-C5 162°; C3-O4-C5-C6 165°; C5-C6-C7-C8 -167°; C9-C10-N11-O12 0°	0.90
5	C1-C2-C3-O4 135°; C2-C3-O4-C5 159°; C3-O4-C5-C6 160°; C5-C6-C7-C8 162°; C9-C10-N11-O12 0°	1.10

C=C[C@H](O/C=C\c1ccc([N+](=O)[O-])cc1)C1CC1:

conformer	shape	relative energy (kcal/mol)
1	C1-C2-C3-O4 -122°; C2-C3-O4-C5 67°; C3-O4-C5-C6 176°; C5-C6-C7-C8 -1°; C9-C10-N11-O12 -180°	0.00
2	C1-C2-C3-O4 -123°; C2-C3-O4-C5 69°; C3-O4-C5-C6 -179°; C5-C6-C7-C8 178°; C9-C10-N11-O12 -179°	0.02
3	C1-C2-C3-O4 -123°; C2-C3-O4-C5 69°; C3-O4-C5-C6 176°; C5-C6-C7-C8 -180°; C9-C10-N11-O12 -1°	0.09
4	C1-C2-C3-O4 -2°; C2-C3-O4-C5 158°; C3-O4-C5-C6 163°; C5-C6-C7-C8 1°; C9-C10-N11-O12 -2°	0.57
5	C1-C2-C3-O4 -123°; C2-C3-O4-C5 167°; C3-O4-C5-C6 170°; C5-C6-C7-C8 7°; C9-C10-N11-O12 -1°	1.05

CN1CCO[C@]1(CN)[C@@H](O)C(N)=O:

conformer	shape	relative energy (kcal/mol)
1	O5-C6-C7-N8 56°; C6-C7-N8-H23 -67°; O5-C6-C9-O10 -77°; C6-C9-O10-H26 -27°; C6-C9-C11-N12 -111°; hydrogen bond O10-H···N2 1.92 Å	0.00
2	O5-C6-C7-N8 56°; C6-C7-N8-H23 -70°; O5-C6-C9-O10 173°; C6-C9-O10-H26 122°; C6-C9-C11-N12 65°; hydrogen bond O10-H···O13 1.91 Å; hydrogen bond N12-H···O5 2.16 Å	0.70
3	O5-C6-C7-N8 -54°; C6-C7-N8-H23 67°; O5-C6-C9-O10 175°; C6-C9-O10-H26 123°; C6-C9-C11-N12 65°; hydrogen bond O10-H···O13 1.91 Å; hydrogen bond N12-H···O5 2.15 Å	1.13
4	O5-C6-C7-N8 -70°; C6-C7-N8-H23 -84°; O5-C6-C9-O10 166°; C6-C9-O10-H26 123°; C6-C9-C11-N12 66°; hydrogen bond O10-H···O13 1.93 Å; hydrogen bond N12-H···O5 2.15 Å	2.53
5	O5-C6-C7-N8 52°; C6-C7-N8-H23 -51°; O5-C6-C9-O10 42°; C6-C9-O10-H26 -37°; C6-C9-C11-N12 -117°; hydrogen bond O10-H···O5 2.01 Å	3.46

CO[C@]1(NO)CCCNc2nccnc21:

conformer	shape	relative energy (kcal/mol)
1	C1-O2-C3-N4 -50°; O2-C3-N4-O5 -44°; C3-N4-O5-H20 -124°	0.00
2	C1-O2-C3-N4 179°; O2-C3-N4-O5 -56°; C3-N4-O5-H20 48°; hydrogen bond O5-H···O2 2.11 Å	1.01
3	C1-O2-C3-N4 -53°; O2-C3-N4-O5 -41°; C3-N4-O5-H20 -125°	1.47
4	C1-O2-C3-N4 -69°; O2-C3-N4-O5 -172°; C3-N4-O5-H20 -92°; hydrogen bond O5-H···N14 2.14 Å	1.57
5	C1-O2-C3-N4 50°; O2-C3-N4-O5 45°; C3-N4-O5-H20 84°; hydrogen bond O5-H···N14 2.05 Å	3.23